# Enthalpies of homolysis of N#CC(N)Cc1cccs1, calculated (isolated molecules, 298.15 K, machine-learned potential, ±2 kJ/mol)

bond,radicals formed,enthalpy of homolysis (kJ/mol)
C-C,N#C[CH]N + [CH2]c1cccs1,251
C-N,N#C[CH]Cc1cccs1 + [NH2] (amino radical),332
C-H,N#C[C](N)Cc1cccs1 + [H] (hydrogen atom),347
C-H,N#CC(N)[CH]c1cccs1 + [H] (hydrogen atom),373
N-H,N#CC([NH])Cc1cccs1 + [H] (hydrogen atom),433
C-C,[CH2]C(N)C#N + [c]1cccs1,460
C-C,[C]#N + N[CH]Cc1cccs1,467
C-H,N#CC(N)Cc1c[c]cs1 + [H] (hydrogen atom),484
C-H,N#CC(N)Cc1[c]ccs1 + [H] (hydrogen atom),485
C-H,N#CC(N)Cc1cc[c]s1 + [H] (hydrogen atom),493